## Computed enthalpies of isomers (gas phase, 298.15 K)

### C7H12FNO2 (±0.2 kcal/mol)

isomer	ΔH relative to the lowest isomer listed (kcal/mol)
C[C@H]1CC[C@@H](F)C[C@@H]1[N+](=O)[O-]	0.0
C[C@H]1CC[C@H](F)C[C@@H]1[N+](=O)[O-]	1.0
C[C@H]1CC[C@H](F)C[C@H]1[N+](=O)[O-]	1.8
C[C@H]1CC[C@@H](F)C[C@H]1[N+](=O)[O-]	2.8

### C8H12O5S (±0.6 kcal/mol)

isomer	ΔH relative to the lowest isomer listed (kcal/mol)
C=C(C)CC(=O)OC(=O)CS(C)(=O)=O	0.0
CC(=O)CCC(=O)C(=O)CS(C)(=O)=O	2.1
CC(=O)OC/C=C/C(=O)CS(C)(=O)=O	4.1
CC(=O)OCC(=O)/C=C\CS(C)(=O)=O	4.2
COC(=O)CC(=O)/C=C/CS(C)(=O)=O	4.8
CC(=O)CC(=O)/C=C/[C@H](O)S(C)(=O)=O	12.3
C=C[C@H](OC(=O)C[S@](C)=O)C(=O)OC	15.5
CO[C@](O)(CS(C)(=O)=O)c1ccco1	15.7
C=C[C@H](OC/C=C\C(=O)O)S(C)(=O)=O	23.4
C=C[C@H](OC/C=C/S(C)(=O)=O)C(=O)O	27.3
C=C[C@H](O/C=C/C(=O)OC)S(C)(=O)=O	30.1
C=CO[C@H](/C=C/S(C)(=O)=O)C(=O)OC	34.6

### C6H9NO (±0.18 kcal/mol)

isomer	ΔH relative to the lowest isomer listed (kcal/mol)
N#CC[C@H]1CC[C@@H]1O	0.0
N#CC[C@H]1CC[C@H]1O	0.8

### C6H4F2N2O (±0.5 kcal/mol)

isomer	ΔH relative to the lowest isomer listed (kcal/mol)
NC(=O)c1cc(F)ncc1F	0.0
O=Cc1cncc(C(F)F)n1	23.7
C#Cc1[nH]c(O)nc1C(F)F	43.5

### C7H12OS (±0.19 kcal/mol)

isomer	ΔH relative to the lowest isomer listed (kcal/mol)
C[C@H]1CCC(=O)[C@@H](S)C1	0.0
C[C@H]1CCC(=O)[C@H](S)C1	0.1

### C3H10O2SSi (±0.3 kcal/mol)

isomer	ΔH relative to the lowest isomer listed (kcal/mol)
CCO[SiH2][S@](C)=O	0.0
CC[SiH2]S(C)(=O)=O	11.2
C[S@](=O)[SiH2]CCO	18.5
C[S@](=O)C[SiH2]CO	23.3
C[S@](=O)COC[SiH3]	44.5